**Enthalpies of isomers, calculated (isolated molecules, 298.15 K)**

C7H14O3SSi (±2 kJ/mol)

isomer: relative enthalpy (kJ/mol)
C[S@@](=O)C(=O)CC(=O)[Si](C)(C)C: 193.2
C[Si](C)(C)CSC(=O)CC(=O)O: 0.0

C13H21N5O4S (±1.4 kJ/mol)

O=C(O)c1nsc(OC[C@@H](O)[C@@H]2CNN[C@@H]3CCCN[C@H]3C2)n1: 9.9
O=C(O)c1nsc(OC[C@@H](O)[C@H]2CNN[C@@H]3CCCN[C@H]3C2)n1: 9.2
O=C(O)c1nsc(OC[C@@H](O)[C@@H]2CNN[C@@H]3CCCN[C@@H]3C2)n1: 3.1
O=C(O)c1nsc(OC[C@@H](O)[C@@H]2CNN[C@H]3CCCN[C@@H]3C2)n1: 0.0

C4H9NO3S (±0.8 kJ/mol)

COC/N=C\S(C)(=O)=O: 21.5
COC/N=C/S(C)(=O)=O: 0.0